# Electron affinities of radicals (calculated, isolated molecules, 298.15 K, ±3 kJ/mol)

radical: anion, electron affinity (kJ/mol)
- CC(=O)[CH]c1cc(Oc2ccccc2)[nH]n1: CC(=O)[CH-]c1cc(Oc2ccccc2)[nH]n1, 193.1
- [CH2]C(=O)Cc1cc(Oc2ccccc2)[nH]n1: [CH2-]C(=O)Cc1cc(Oc2ccccc2)[nH]n1, 197.6
- CC(=O)CC1=N[N]C(Oc2ccccc2)=C1: CC(=O)Cc1cc(Oc2ccccc2)[n-]n1, 306.8